**Computed electron affinities of radicals (isolated molecules, 298.15 K, ±0.02 eV)**

radical: anion; electron affinity (eV)
CC(=O)C1CCN([O])CC1: CC(=O)C1CCN([O-])CC1; 0.806
CC(=O)[C]1CCN(O)CC1: CC(=O)[C-]1CCN(O)CC1; 1.675
COC(=O)[C]1CC1B(O)O: COC(=O)[C-]1CC1B(O)O; 1.950
[CH2]C(=O)NCOC(=O)CCc1ccccc1: [CH2-]C(=O)NCOC(=O)CCc1ccccc1; 1.986
[O]CCC1=NCCO1: [O-]CCC1=NCCO1; 2.027
[CH2]C(=O)C1CCN(O)CC1: [CH2-]C(=O)C1CCN(O)CC1; 2.029
C=CCC(=C)COC=C[S]: C=CCC(=C)COC=C[S-]; 2.041
CC(=O)NCOC(=O)[CH]Cc1ccccc1: CC(=O)NCOC(=O)[CH-]Cc1ccccc1; 2.258
CS(=O)(=O)[C]1CC(c2ccccc2)C(=O)O1: CS(=O)(=O)[C-]1CC(c2ccccc2)C(=O)O1; 2.303
[CH2]C(=O)Oc1cc(C(C)=O)[nH]n1: [CH2-]C(=O)Oc1cc(C(C)=O)[nH]n1; 2.332
CS(=O)(=O)C1C[C](c2ccccc2)C(=O)O1: CS(=O)(=O)C1C[C-](c2ccccc2)C(=O)O1; 2.592
[CH2]C(=O)c1cc(OC(C)=O)n[nH]1: [CH2-]C(=O)c1cc(OC(C)=O)n[nH]1; 2.595
C1=C(c2ccccc2)N=C(Cc2ccccc2)[N]1: c1ccc(Cc2nc(-c3ccccc3)c[n-]2)cc1; 2.733
[CH2]S(=O)(=O)C1CC(c2ccccc2)C(=O)O1: [CH2-]S(=O)(=O)C1CC(c2ccccc2)C(=O)O1; 2.773
CCc1cccc(C(=O)[N]C)c1: CCc1cccc(C(=O)[N-]C)c1; 2.834
O=C[CH]N=CC(=O)O: O=C[CH-]N=CC(=O)O; 2.897
COC(=O)C1CC1B([O])O: COC(=O)C1CC1B([O-])O; 3.119
COC(=O)c1cc(C(=O)O)nnc1C#C[Si](C)([CH]C=O)CCl: COC(=O)c1cc(C(=O)O)nnc1C#C[Si](C)([CH-]C=O)CCl; 3.137
CC(=O)[N]COC(=O)CCc1ccccc1: CC(=O)[N-]COC(=O)CCc1ccccc1; 3.154
CC(=O)OC1=N[N]C(C(C)=O)=C1: CC(=O)Oc1cc(C(C)=O)[n-]n1; 3.693
COC(=O)c1cc(C([O])=O)nnc1C#C[Si](C)(CCl)CC=O: COC(=O)c1cc(C(=O)[O-])nnc1C#C[Si](C)(CCl)CC=O; 4.146